Computed vibrations of CN(C)CC(C)(C)[C@@H]1[C@@H](F)O[C@@](Cl)(/C=N\O)[C@@]1(N)C=O, C12H21ClFN3O3 (gas phase, harmonic):

Vibrational wavenumbers, cm⁻¹: 12, 45, 54, 67, 98, 113, 119, 134, 173, 176, 190, 203, 222, 232, 238, 249, 265, 279, 292, 301, 306, 336, 338, 357, 367, 375, 392, 411, 442, 446, 475, 490, 503, 536, 539, 552, 597, 616, 649, 681, 796, 826, 833, 868, 883, 918, 928, 942, 962, 978, 986, 997, 1039, 1048, 1049, 1065, 1079, 1087, 1121, 1131, 1140, 1153, 1171, 1184, 1207, 1219, 1249, 1269, 1283, 1302, 1318, 1328, 1343, 1368, 1380, 1385, 1402, 1408, 1409, 1420, 1434, 1439, 1445, 1472, 1488, 1494, 1497, 1502, 1505, 1511, 1514, 1518, 1540, 1659, 1712, 1779, 2954, 2959, 2963, 2990, 3028, 3037, 3041, 3062, 3080, 3081, 3088, 3093, 3112, 3124, 3130, 3151, 3160, 3204, 3368, 3558, 3834
Zero-point energy: 212.8 kcal/mol
Entropy at 298.15 K (vibrations below 60 cm^-1 counted as 60): 621.7 J/(mol K)
Rotational constants (GHz): 0.432, 0.277, 0.248